Bond dissociation enthalpy by substituent (computed, gas phase, 298.15 K, ±2 kJ/mol)

substituent: molecule, product, bond dissociation enthalpy (kJ/mol)
vinyl: C=CCOC(=O)C(O)C=C, C=CCOC(=O)[C](O)C=C + [H], 305
ethynyl: C#CC(O)C(=O)OCC=C, C#C[C](O)C(=O)OCC=C + [H], 316
formyl: C=CCOC(=O)C(O)C=O, C=CCOC(=O)[C](O)C=O + [H], 318
phenyl: C=CCOC(=O)C(O)c1ccccc1, C=CCOC(=O)[C](O)c1ccccc1 + [H], 319
acetyl: C=CCOC(=O)C(O)C(C)=O, C=CCOC(=O)[C](O)C(C)=O + [H], 325
carbamoyl: C=CCOC(=O)C(O)C(N)=O, C=CCOC(=O)[C](O)C(N)=O + [H], 326
amino: C=CCOC(=O)C(N)O, C=CCOC(=O)[C](N)O + [H], 327
acetamido: C=CCOC(=O)C(O)NC(C)=O, C=CCOC(=O)[C](O)NC(C)=O + [H], 335
methoxycarbonyl: C=CCOC(=O)C(O)C(=O)OC, C=CCOC(=O)[C](O)C(=O)OC + [H], 340
methylthio: C=CCOC(=O)C(O)SC, C=CCOC(=O)[C](O)SC + [H], 341
mercapto: C=CCOC(=O)C(O)S, C=CCOC(=O)[C](O)S + [H], 342
cyano: C=CCOC(=O)C(O)C#N, C=CCOC(=O)[C](O)C#N + [H], 342
hydroxy: C=CCOC(=O)C(O)O, C=CCOC(=O)[C](O)O + [H], 343
methyl: C=CCOC(=O)C(C)O, C=CCOC(=O)[C](C)O + [H], 344
dimethylamino: C=CCOC(=O)C(O)N(C)C, C=CCOC(=O)[C](O)N(C)C + [H], 345
cyclopropyl: C=CCOC(=O)C(O)C1CC1, C=CCOC(=O)[C](O)C1CC1 + [H], 345
benzyl: C=CCOC(=O)C(O)Cc1ccccc1, C=CCOC(=O)[C](O)Cc1ccccc1 + [H], 349
carboxy: C=CCOC(=O)C(O)C(=O)O, C=CCOC(=O)[C](O)C(=O)O + [H], 350
isopropyl: C=CCOC(=O)C(O)C(C)C, C=CCOC(=O)[C](O)C(C)C + [H], 351
ethyl: C=CCOC(=O)C(O)CC, C=CCOC(=O)[C](O)CC + [H], 354
H: C=CCOC(=O)CO, C=CCOC(=O)[CH]O + [H], 355
aminomethyl: C=CCOC(=O)C(O)CN, C=CCOC(=O)[C](O)CN + [H], 355
methoxy: C=CCOC(=O)C(O)OC, C=CCOC(=O)[C](O)OC + [H], 357
tert-butyl: C=CCOC(=O)C(O)C(C)(C)C, C=CCOC(=O)[C](O)C(C)(C)C + [H], 358
hydroxymethyl: C=CCOC(=O)C(O)CO, C=CCOC(=O)[C](O)CO + [H], 361
trifluoromethyl: C=CCOC(=O)C(O)C(F)(F)F, C=CCOC(=O)[C](O)C(F)(F)F + [H], 370
chloro: C=CCOC(=O)C(O)Cl, C=CCOC(=O)[C](O)Cl + [H], 373
acetoxy: C=CCOC(=O)C(O)OC(C)=O, C=CCOC(=O)[C](O)OC(C)=O + [H], 376
methylsulfonyl: C=CCOC(=O)C(O)S(C)(=O)=O, C=CCOC(=O)[C](O)S(C)(=O)=O + [H], 378
bromo: C=CCOC(=O)C(O)Br, C=CCOC(=O)[C](O)Br + [H], 380
nitro: C=CCOC(=O)C(O)[N+](=O)[O-], C=CCOC(=O)[C](O)[N+](=O)[O-] + [H], 382
fluoro: C=CCOC(=O)C(O)F, C=CCOC(=O)[C](O)F + [H], 390